Computed bond dissociation enthalpy by substituent (isolated molecules, 298.15 K, machine-learned potential, ±0.03 eV)

| substituent | molecule | product | bond dissociation enthalpy (eV) |
| --- | --- | --- | --- |
| formyl | COC(=O)CC(C)CC=O | C[CH]CC(=O)OC + [CH2]C=O | 3.543 |
| cyclopropyl | COC(=O)CC(C)CC1CC1 | C[CH]CC(=O)OC + [CH2]C1CC1 | 3.714 |
| methoxy | COCC(C)CC(=O)OC | [CH2]OC + C[CH]CC(=O)OC | 3.737 |
| aminomethyl | COC(=O)CC(C)CCN | C[CH]CC(=O)OC + [CH2]CN | 3.811 |
| nitro | COC(=O)CC(C)C[N+](=O)[O-] | C[CH]CC(=O)OC + [CH2][N+](=O)[O-] | 3.922 |

| substituent | molecule | product | bond dissociation enthalpy (eV) |
| --- | --- | --- | --- |
| formyl | Cc1ccc(C(C=O)c2ccccc2)cc1 | Cc1ccc([C](C=O)c2ccccc2)cc1 + [H] | 3.364 |
| acetyl | CC(=O)C(c1ccccc1)c1ccc(C)cc1 | CC(=O)[C](c1ccccc1)c1ccc(C)cc1 + [H] | 3.514 |
| carbamoyl | Cc1ccc(C(C(N)=O)c2ccccc2)cc1 | Cc1ccc([C](C(N)=O)c2ccccc2)cc1 + [H] | 3.549 |
| H | Cc1ccc(Cc2ccccc2)cc1 | Cc1ccc([CH]c2ccccc2)cc1 + [H] | 3.589 |
| ethyl | CCC(c1ccccc1)c1ccc(C)cc1 | CC[C](c1ccccc1)c1ccc(C)cc1 + [H] | 3.616 |

| substituent | molecule | product | bond dissociation enthalpy (eV) |
| --- | --- | --- | --- |
| hydroxymethyl | O=C(CCO)Nc1cccc(C(=O)O)c1 | O=C(CCO)Nc1cc[c]c(C(=O)O)c1 + [H] | 4.954 |
| carboxy | O=C(O)CC(=O)Nc1cccc(C(=O)O)c1 | O=C(O)CC(=O)Nc1cc[c]c(C(=O)O)c1 + [H] | 4.967 |
| bromo | O=C(CBr)Nc1cccc(C(=O)O)c1 | O=C(CBr)Nc1cc[c]c(C(=O)O)c1 + [H] | 4.972 |
| nitro | O=C(C[N+](=O)[O-])Nc1cccc(C(=O)O)c1 | O=C(C[N+](=O)[O-])Nc1cc[c]c(C(=O)O)c1 + [H] | 4.974 |
| trifluoromethyl | O=C(CC(F)(F)F)Nc1cccc(C(=O)O)c1 | O=C(CC(F)(F)F)Nc1cc[c]c(C(=O)O)c1 + [H] | 4.975 |